**Tautomeric equilibria, computed (gas phase, 298.15 K, from a machine-learned potential, ±0.014 eV)**

tautomer A,tautomer B,ΔH (A to B) (eV),ΔG (A to B) (eV)
O=C(CCl)Cc1cccs1,OC(=Cc1cccs1)CCl,0.245,0.260
O=C(CCl)Cc1cccs1,OC(=CCl)Cc1cccs1,0.275,0.287
O=C(CCl)c1cccs1,OC(=CCl)c1cccs1,0.325,0.339
O=C(CF)COc1ccccc1,OC(=CF)COc1ccccc1,0.339,0.338
O=C(CF)COc1ccccc1,OC(=COc1ccccc1)CF,0.224,0.218
O=C(CF)Cc1ccccc1,OC(=Cc1ccccc1)CF,0.284,0.304
O=C(CF)Cc1ccccc1,OC(=CF)Cc1ccccc1,0.380,0.396
O=C(CF)c1ccccc1,OC(=CF)c1ccccc1,0.355,0.370
O=C(CO)CBr,OCC(O)=CBr,0.375,0.385
O=C(CO)CBr,O=CC(O)CBr,0.063,0.080
O=C(CO)CBr,OC=C(O)CBr,0.221,0.237
O=C(CO)CCO,OC=C(O)CCO,0.382,0.397
O=C(CO)CCO,O=CC(O)CCO,0.177,0.189
O=C(CO)CCO,OCC=C(O)CO,0.506,0.515
O=C(CO)CF,OCC(O)=CF,0.475,0.483
O=C(CO)CF,OC=C(O)CF,0.289,0.300
O=C(CO)CF,O=CC(O)CF,0.095,0.110